## Bonds broken and formed (calculated, gas phase, 298.15 K, bond dissociation enthalpies in kJ/mol, from a machine-learned potential, ±2 kJ/mol)

CC(=O)Oc1ccc(F)nn1 + [H][H] -> F + CC(=O)Oc1cccnn1; broken F-C in CC(=O)Oc1ccc(F)nn1 525.2, H-H in [H][H] 435.4; formed F-H in F 570.3, C-H in CC(=O)Oc1cccnn1 459.0; ΔH 960.6 - 1029.3 = -68.7 kJ/mol

CCN1CCC(C(N)=O)C1 + OO -> NC(=O)O + CCN1CCC(O)C1; broken C-C in CCN1CCC(C(N)=O)C1 364.7, O-O in OO 209.5; formed C-O in NC(=O)O 457.1, C-O in CCN1CCC(O)C1 397.6; ΔH 574.2 - 854.7 = -280.5 kJ/mol